**Computed conformers (gas phase, atoms numbered as in the SMILES, hydrogens last, machine-learned potential, ±0.1 kcal/mol)**

C=C/C=C(\C(=O)C(F)F)C(C)(C)C

conformer: shape, ΔE (kcal/mol)
1: C1-C2-C3-C4 -179°; C3-C4-C5-O6 -110°; C4-C5-C7-F8 9°; C3-C4-C10-C11 -131°, 0.00
2: C1-C2-C3-C4 180°; C3-C4-C5-O6 104°; C4-C5-C7-F8 -116°; C3-C4-C10-C11 10°, 0.34
3: C1-C2-C3-C4 -38°; C3-C4-C5-O6 126°; C4-C5-C7-F8 -83°; C3-C4-C10-C11 15°, 1.26
4: C1-C2-C3-C4 44°; C3-C4-C5-O6 -118°; C4-C5-C7-F8 2°; C3-C4-C10-C11 -11°, 1.47
5: C1-C2-C3-C4 -43°; C3-C4-C5-O6 121°; C4-C5-C7-F8 7°; C3-C4-C10-C11 -109°, 2.26

COC(=O)[C@H]1C[C@H]2[C@H](CCC[C@@H]2C(=O)Nc2c[nH]cn2)O1

1: C1-O2-C3-O4 1°; O2-C3-C5-C6 -79°; C11-C12-C13-O14 146°; C12-C13-N15-C16 -177°; C13-N15-C16-C17 0°; C6 on C7 equatorial; O21 on C8 axial; C13 on C12 equatorial, 0.00
2: C1-O2-C3-O4 1°; O2-C3-C5-C6 90°; C11-C12-C13-O14 -96°; C12-C13-N15-C16 -175°; C13-N15-C16-C17 -3°; C6 on C7 axial; O21 on C8 equatorial; C13 on C12 axial, 2.00
3: C1-O2-C3-O4 1°; O2-C3-C5-C6 -99°; C11-C12-C13-O14 -100°; C12-C13-N15-C16 -176°; C13-N15-C16-C17 -2°; C6 on C7 axial; O21 on C8 equatorial; C13 on C12 axial, 2.03
4: C1-O2-C3-O4 -3°; O2-C3-C5-C6 166°; C11-C12-C13-O14 -91°; C12-C13-N15-C16 -176°; C13-N15-C16-C17 -2°; C6 on C7 axial; O21 on C8 equatorial; C13 on C12 axial, 2.07
5: C1-O2-C3-O4 2°; O2-C3-C5-C6 83°; C11-C12-C13-O14 -69°; C12-C13-N15-C16 -178°; C13-N15-C16-C17 0°, 2.22